**Computed electron affinities of radicals (gas phase, 298.15 K, machine-learned potential, ±0.5 kcal/mol)**

| radical | anion | electron affinity (kcal/mol) |
| --- | --- | --- |
| [NH]C(=O)c1cccnc1CN | [NH-]C(=O)c1cccnc1CN | 79.1 |